Geometry (computed, gas phase, Å, at the energy minimum)

CCCNc1cccc([N+](=O)[O-])c1, C9H12N2O2

25
CCCNc1cccc([N+](=O)[O-])c1
C -1.420 3.405 -1.802
C -0.196 2.505 -1.734
C -0.397 1.363 -0.756
N 0.781 0.521 -0.712
C 0.793 -0.642 0.034
C 1.813 -1.588 -0.162
C 1.875 -2.738 0.604
C 0.929 -2.992 1.595
C -0.068 -2.052 1.768
N -1.088 -2.288 2.803
O -0.984 -3.300 3.480
O -1.979 -1.460 2.925
C -0.169 -0.891 1.015
H -2.293 2.851 -2.146
H -1.261 4.236 -2.486
H -1.653 3.818 -0.821
H 0.681 3.080 -1.430
H 0.018 2.096 -2.725
H -1.291 0.789 -1.032
H -0.574 1.773 0.241
H 1.276 0.454 -1.586
H 2.561 -1.403 -0.922
H 2.671 -3.449 0.432
H 0.958 -3.876 2.209
H -0.984 -0.213 1.206

Rotational constants (GHz): 1.385, 0.402, 0.314

CCNc1cccc(C#N)c1, C9H10N2

21
CCNc1cccc(C#N)c1
C -0.118 -2.932 1.904
C -0.479 -1.851 0.907
N 0.435 -0.733 1.039
C 0.392 0.326 0.152
C 1.458 1.239 0.108
C 1.425 2.332 -0.740
C 0.331 2.558 -1.570
C -0.726 1.654 -1.529
C -1.867 1.855 -2.377
N -2.790 2.013 -3.059
C -0.706 0.542 -0.683
H 0.892 -3.303 1.726
H -0.170 -2.549 2.922
H -0.802 -3.773 1.817
H -0.468 -2.255 -0.112
H -1.493 -1.497 1.101
H 1.367 -0.996 1.316
H 2.311 1.082 0.755
H 2.259 3.018 -0.755
H 0.295 3.407 -2.235
H -1.544 -0.138 -0.689

Rotational constants (GHz): 1.909, 0.656, 0.492

CCNc1cccc(C(=O)O)c1, C9H11NO2

23
CCNc1cccc(C(=O)O)c1
C 1.575 -1.298 -3.231
C 0.855 -1.153 -1.907
N 0.999 0.203 -1.413
C 0.314 0.612 -0.280
C 0.209 1.982 0.010
C -0.432 2.419 1.156
C -0.985 1.509 2.053
C -0.884 0.152 1.769
C -1.448 -0.878 2.675
O -1.398 -2.068 2.483
O -2.040 -0.355 3.769
C -0.247 -0.300 0.613
H 1.151 -0.628 -3.980
H 2.633 -1.063 -3.121
H 1.484 -2.315 -3.605
H -0.201 -1.427 -2.017
H 1.288 -1.838 -1.177
H 1.033 0.899 -2.140
H 0.644 2.700 -0.674
H -0.500 3.479 1.355
H -1.483 1.842 2.950
H -2.364 -1.111 4.274
H -0.203 -1.364 0.438

Rotational constants (GHz): 1.626, 0.540, 0.408

CCNc1cccc(C=O)c1, C9H11NO

22
CCNc1cccc(C=O)c1
C -1.697 -0.180 -3.208
C -0.651 0.017 -2.129
N -1.186 -0.397 -0.846
C -0.459 -0.200 0.315
C -1.102 -0.328 1.561
C -0.402 -0.183 2.745
C 0.965 0.090 2.723
C 1.604 0.219 1.497
C 3.052 0.511 1.473
O 3.709 0.645 0.465
C 0.905 0.083 0.296
H -2.584 0.421 -3.003
H -1.306 0.123 -4.177
H -1.995 -1.225 -3.266
H -0.322 1.062 -2.104
H 0.227 -0.591 -2.352
H -2.174 -0.234 -0.742
H -2.161 -0.553 1.583
H -0.922 -0.286 3.686
H 1.524 0.201 3.642
H 3.523 0.604 2.468
H 1.452 0.200 -0.628

Rotational constants (GHz): 1.699, 0.703, 0.501

CCNc1cccc(N)c1, C8H12N2

22
CCNc1cccc(N)c1
C 3.144 0.042 -1.785
C 1.778 -0.356 -1.264
N 1.229 0.711 -0.452
C 0.056 0.517 0.266
C -0.268 1.399 1.306
C -1.454 1.237 2.000
C -2.342 0.213 1.685
C -2.026 -0.666 0.652
N -2.869 -1.742 0.355
C -0.827 -0.516 -0.050
H 3.564 -0.750 -2.401
H 3.075 0.948 -2.385
H 3.834 0.227 -0.962
H 1.106 -0.537 -2.105
H 1.846 -1.294 -0.699
H 1.928 1.218 0.067
H 0.410 2.206 1.554
H -1.697 1.921 2.801
H -3.264 0.093 2.236
H -2.803 -2.064 -0.596
H -3.829 -1.590 0.618
H -0.592 -1.217 -0.838

Rotational constants (GHz): 2.680, 0.774, 0.607

CCNc1cccc(NC(C)=O)c1, C10H14N2O

27
CCNc1cccc(NC(C)=O)c1
C -1.456 -3.951 -0.633
C -0.884 -2.596 -0.268
N -1.090 -1.667 -1.362
C -0.540 -0.395 -1.323
C -0.465 0.359 -2.500
C 0.041 1.647 -2.464
C 0.478 2.208 -1.271
C 0.408 1.455 -0.100
N 0.868 2.070 1.079
C 0.982 1.549 2.340
C 1.608 2.497 3.337
O 0.642 0.424 2.650
C -0.095 0.156 -0.117
H -0.951 -4.364 -1.507
H -2.519 -3.871 -0.856
H -1.326 -4.653 0.189
H 0.180 -2.688 -0.018
H -1.387 -2.212 0.620
H -1.047 -2.095 -2.272
H -0.811 -0.067 -3.433
H 0.099 2.224 -3.376
H 0.875 3.215 -1.250
H 1.197 3.012 0.963
H 1.232 2.255 4.325
H 2.688 2.349 3.333
H 1.402 3.542 3.110
H -0.130 -0.402 0.802

Rotational constants (GHz): 1.099, 0.495, 0.344